Tautomers (calculated, gas phase, 298.15 K, ±0.5 kcal/mol)

tautomer A                     tautomer B                 ΔH (A to B) (kcal/mol)  ΔG (A to B) (kcal/mol)  B at equilibrium (%)
N=C(O)C1CCCCCC1                NC(=O)C1CCCCCC1            -11.4                   -12.1                   >99
NC(O)=C1CCCCCC1                NC(=O)C1CCCCCC1            -21.9                   -22.1                   >99
N=C(O)C1CCCCCC1Cl              NC(=O)C1CCCCCC1Cl          -14.4                   -14.7                   >99
NC(O)=C1CCCCCC1Cl              NC(=O)C1CCCCCC1Cl          -18.3                   -18.6                   >99
NC(O)=C1CCCCS1                 NC(=O)C1CCCCS1             -19.8                   -19.7                   >99
N=C(O)C1CCCCS1                 NC(=O)C1CCCCS1             -12.7                   -13.1                   >99
NC(=O)C1CCCCc2c([nH]nnc2=S)C1  NC(=O)C1CCCCc2c(S)nnnc2C1  -3.4                    -3.4                    >99
NC(O)=C1CCCCc2c(nn[nH]c2=S)C1  NC(=O)C1CCCCc2c(S)nnnc2C1  -19.5                   -19.4                   >99
N=C(O)C1CCCCc2c(nn[nH]c2=S)C1  NC(=O)C1CCCCc2c(S)nnnc2C1  -10.8                   -10.9                   >99
NC(O)=C1CCCCc2c([nH]nnc2=S)C1  NC(=O)C1CCCCc2c(S)nnnc2C1  -29.5                   -29.1                   >99
NC(O)=C1CCCN1                  NC(=O)C1CCCN1              -23.2                   -23.2                   >99
N=C(O)C1CCCN1                  NC(=O)C1CCCN1              -11.8                   -12.5                   >99
N=C(O)C1CCCNC1S(N)(=O)=O       NC(=O)C1CCCNC1S(N)(=O)=O   -14.3                   -14.5                   >99
NC(O)=C1CCCNC1S(N)(=O)=O       NC(=O)C1CCCNC1S(N)(=O)=O   -19.8                   -19.8                   >99
N=C(O)C1CCCS1                  NC(=O)C1CCCS1              -12.0                   -12.3                   >99
NC(O)=C1CCCS1                  NC(=O)C1CCCS1              -23.4                   -22.9                   >99